Relaxed molecules: computed positions (Å); atoms in the order of the SMILES, hydrogens last

29
C10H16O2S
C -0.149 -1.745 -2.132
C 0.577 -0.673 -1.820
C 1.216 -0.445 -0.482
C 0.702 0.840 0.176
C -0.782 0.764 0.518
C -1.072 -0.234 1.589
C -1.956 -1.225 1.469
S -1.280 2.442 1.065
C -3.052 2.178 0.973
O -0.941 3.361 -0.051
C 2.714 -0.355 -0.627
C 3.572 -1.516 -0.420
O 3.458 -0.498 0.583
H -0.589 -1.863 -3.111
H -0.319 -2.532 -1.408
H 0.724 0.107 -2.561
H 0.998 -1.297 0.167
H 0.863 1.689 -0.492
H 1.279 1.023 1.087
H -1.369 0.558 -0.380
H -0.498 -0.134 2.505
H -2.530 -1.354 0.560
H -2.121 -1.930 2.270
H -3.343 1.383 1.657
H -3.521 3.116 1.261
H -3.306 1.932 -0.055
H 3.077 0.440 -1.273
H 3.113 -2.463 -0.159
H 4.536 -1.570 -0.906

Bonds of each atom but hydrogen, with their lengths:
C1: C2 1.332, H14 1.080, H15 1.083
C2: C1 1.332, C3 1.500, H16 1.086
C3: C2 1.500, C4 1.532, C11 1.508, H17 1.093
C4: C3 1.532, C5 1.525, H18 1.092, H19 1.094
C5: C4 1.525, C6 1.492, S8 1.834, H20 1.092
C6: C5 1.492, C7 1.333, H21 1.086
C7: C6 1.333, H22 1.083, H23 1.080
S8: C5 1.834, C9 1.794, O10 1.485
C9: S8 1.794, H24 1.088, H25 1.088, H26 1.087
O10: S8 1.485
C11: C3 1.508, C12 1.458, O13 1.428, H27 1.087
C12: C11 1.458, O13 1.434, H28 1.084, H29 1.081
O13: C11 1.428, C12 1.434

Double bonds: C1=C2, C6=C7, S8=O10

C3 [C@H]: H17, C4, C11 anticlockwise seen from C2
C5 [C@@H]: H20, C6, S8 clockwise seen from C4

SMILES: C=C[C@H](C[C@@H](C=C)[S@](C)=O)[C@@H]1CO1


11
C2H4ClNO3
O -1.128 -1.924 1.064
N -0.256 -1.109 0.842
O 0.566 -0.714 1.664
C -0.147 -0.563 -0.542
C 0.055 0.944 -0.540
O 1.249 1.358 -0.016
Cl -1.361 1.692 0.304
H 0.721 -1.045 -0.987
H -1.058 -0.844 -1.056
H -0.004 1.302 -1.563
H 1.363 0.905 0.832

Bonds of each atom but hydrogen, with their lengths:
O1: N2 1.214
N2: O1 1.214, O3 1.228, C4 1.492
O3: N2 1.228
C4: N2 1.492, C5 1.520, H8 1.088, H9 1.083
C5: C4 1.520, O6 1.368, Cl7 1.810, H10 1.085
O6: C5 1.368, H11 0.968
Cl7: C5 1.810

Double bond: O1=N2

C5 [C@H]: H10, O6, Cl7 anticlockwise seen from C4

SMILES: O=[N+]([O-])C[C@H](O)Cl